Vibrations, calculated (isolated molecules, harmonic)

OC[C@@H]1CCC[C@@H](C(F)(F)F)N1, C7H12F3NO

Vibrational wavenumbers, cm⁻¹: 52, 83, 109, 144, 216, 222, 255, 294, 324, 361, 414, 446, 471, 500, 518, 543, 584, 604, 729, 781, 791, 872, 880, 902, 942, 962, 999, 1079, 1085, 1098, 1116, 1138, 1164, 1180, 1186, 1219, 1234, 1261, 1280, 1309, 1325, 1346, 1361, 1380, 1388, 1396, 1400, 1426, 1454, 1484, 1494, 1508, 1512, 1531, 2966, 3011, 3036, 3052, 3064, 3075, 3078, 3095, 3096, 3103, 3492, 3780
Zero-point energy: 5.406 eV
Entropy at 298.15 K (vibrations below 60 cm^-1 counted as 60): 433.6 J/(mol K)
Rotational constants (GHz): 1.329, 0.730, 0.556

OC[C@@H]1CCC[C@H](C(F)(F)F)N1, C7H12F3NO

Vibrational wavenumbers, cm⁻¹: 58, 78, 120, 150, 164, 250, 267, 296, 314, 338, 407, 431, 478, 484, 528, 572, 575, 677, 701, 818, 843, 860, 892, 912, 930, 982, 1006, 1011, 1078, 1112, 1135, 1143, 1168, 1185, 1190, 1209, 1242, 1260, 1298, 1318, 1325, 1346, 1367, 1375, 1382, 1392, 1416, 1437, 1446, 1486, 1495, 1506, 1506, 1526, 2940, 2961, 2987, 3024, 3050, 3056, 3090, 3097, 3102, 3113, 3503, 3776
Zero-point energy: 5.405 eV
Entropy at 298.15 K (vibrations below 60 cm^-1 counted as 60): 434.7 J/(mol K)
Rotational constants (GHz): 1.482, 0.611, 0.503

OC[C@@H]1CCC[C@H](Cc2ccccc2)N1, C13H19NO

Vibrational wavenumbers, cm⁻¹: 32, 44, 62, 97, 131, 169, 193, 250, 274, 303, 337, 353, 412, 425, 436, 472, 488, 527, 568, 598, 629, 651, 713, 764, 817, 820, 832, 861, 868, 888, 914, 933, 951, 977, 984, 989, 1006, 1009, 1019, 1050, 1061, 1082, 1103, 1118, 1138, 1151, 1162, 1173, 1182, 1199, 1217, 1230, 1234, 1264, 1292, 1308, 1326, 1333, 1353, 1358, 1367, 1369, 1375, 1384, 1404, 1424, 1447, 1477, 1484, 1489, 1492, 1500, 1504, 1523, 1532, 1631, 1653, 2916, 2936, 2986, 3020, 3027, 3039, 3044, 3078, 3081, 3091, 3091, 3096, 3167, 3173, 3187, 3196, 3208, 3475, 3759
Zero-point energy: 8.230 eV
Entropy at 298.15 K (vibrations below 60 cm^-1 counted as 60): 484.5 J/(mol K)
Rotational constants (GHz): 1.007, 0.353, 0.295